## Electron affinities of radicals, computed (isolated molecules, 298.15 K, ±0.02 eV)

{"radical": "[NH]c1cc(=O)[nH]c(=O)[nH]1", "anion": "[NH-]c1cc(=O)[nH]c(=O)[nH]1", "electron_affinity_ev": 3.049}
{"radical": "O=C(O)[CH]c1cc(=O)[nH]c(=O)[nH]1", "anion": "O=C(O)[CH-]c1cc(=O)[nH]c(=O)[nH]1", "electron_affinity_ev": 3.072}
{"radical": "NC1=CC(=O)NC(=O)[N]1", "anion": "Nc1cc(=O)[nH]c(=O)[n-]1", "electron_affinity_ev": 3.327}
{"radical": "O=C1C=C(C2CC2)[N]C(=O)N1", "anion": "O=c1cc(C2CC2)[n-]c(=O)[nH]1", "electron_affinity_ev": 3.435}
{"radical": "NCC1=CC(=O)NC(=O)[N]1", "anion": "NCc1cc(=O)[nH]c(=O)[n-]1", "electron_affinity_ev": 3.569}
{"radical": "O=C1C=C(C2CO2)[N]C(=O)N1", "anion": "O=c1cc(C2CO2)[n-]c(=O)[nH]1", "electron_affinity_ev": 3.583}
{"radical": "O=C1C=C(c2cccs2)[N]C(=O)N1", "anion": "O=c1cc(-c2cccs2)[n-]c(=O)[nH]1", "electron_affinity_ev": 3.606}
{"radical": "O=C1C=C(B(O)O)[N]C(=O)N1", "anion": "O=c1cc(B(O)O)[n-]c(=O)[nH]1", "electron_affinity_ev": 3.675}
{"radical": "O=C1C=C(c2ccc(Cl)cc2)[N]C(=O)N1", "anion": "O=c1cc(-c2ccc(Cl)cc2)[n-]c(=O)[nH]1", "electron_affinity_ev": 3.703}
{"radical": "NC1=CC(=O)[N]C(=O)N1", "anion": "Nc1cc(=O)[n-]c(=O)[nH]1", "electron_affinity_ev": 3.719}
{"radical": "NCC1=CC(=O)[N]C(=O)N1", "anion": "NCc1cc(=O)[n-]c(=O)[nH]1", "electron_affinity_ev": 3.794}
{"radical": "NC(=O)C1=CC(=O)NC(=O)[N]1", "anion": "NC(=O)c1cc(=O)[nH]c(=O)[n-]1", "electron_affinity_ev": 3.801}
{"radical": "O=C1C=C(C2CC2)NC(=O)[N]1", "anion": "O=c1cc(C2CC2)[nH]c(=O)[n-]1", "electron_affinity_ev": 3.812}
{"radical": "O=C1C=C(c2ccc(C(F)(F)F)cc2)[N]C(=O)N1", "anion": "O=c1cc(-c2ccc(C(F)(F)F)cc2)[n-]c(=O)[nH]1", "electron_affinity_ev": 3.814}
{"radical": "O=C1C=C(C(F)F)[N]C(=O)N1", "anion": "O=c1cc(C(F)F)[n-]c(=O)[nH]1", "electron_affinity_ev": 3.843}
{"radical": "O=CC1=CC(=O)NC(=O)[N]1", "anion": "O=Cc1cc(=O)[nH]c(=O)[n-]1", "electron_affinity_ev": 3.864}
{"radical": "O=C1C=C(C2CO2)NC(=O)[N]1", "anion": "O=c1cc(C2CO2)[nH]c(=O)[n-]1", "electron_affinity_ev": 3.933}
{"radical": "O=C1C=C(c2cccs2)NC(=O)[N]1", "anion": "O=c1cc(-c2cccs2)[nH]c(=O)[n-]1", "electron_affinity_ev": 3.933}
{"radical": "O=C1C=C(B(O)O)NC(=O)[N]1", "anion": "O=c1cc(B(O)O)[nH]c(=O)[n-]1", "electron_affinity_ev": 3.950}
{"radical": "O=C1C=C(c2ccc(Cl)cc2)NC(=O)[N]1", "anion": "O=c1cc(-c2ccc(Cl)cc2)[nH]c(=O)[n-]1", "electron_affinity_ev": 4.022}
{"radical": "O=C(O)CC1=CC(=O)[N]C(=O)N1", "anion": "O=C(O)Cc1cc(=O)[n-]c(=O)[nH]1", "electron_affinity_ev": 4.052}
{"radical": "[NH]C(=O)c1cc(=O)[nH]c(=O)[nH]1", "anion": "[NH-]C(=O)c1cc(=O)[nH]c(=O)[nH]1", "electron_affinity_ev": 4.084}
{"radical": "NC(=O)C1=CC(=O)[N]C(=O)N1", "anion": "NC(=O)c1cc(=O)[n-]c(=O)[nH]1", "electron_affinity_ev": 4.108}
{"radical": "O=C1C=C(c2ccc(C(F)(F)F)cc2)NC(=O)[N]1", "anion": "O=c1cc(-c2ccc(C(F)(F)F)cc2)[nH]c(=O)[n-]1", "electron_affinity_ev": 4.122}
{"radical": "O=C(O)CC1=CC(=O)NC(=O)[N]1", "anion": "O=C(O)Cc1cc(=O)[nH]c(=O)[n-]1", "electron_affinity_ev": 4.208}
{"radical": "O=C1C=C(C(F)F)NC(=O)[N]1", "anion": "O=c1cc(C(F)F)[nH]c(=O)[n-]1", "electron_affinity_ev": 4.209}
{"radical": "O=CC1=CC(=O)[N]C(=O)N1", "anion": "O=Cc1cc(=O)[n-]c(=O)[nH]1", "electron_affinity_ev": 4.264}
{"radical": "[O]B(O)c1cc(=O)[nH]c(=O)[nH]1", "anion": "O=c1cc(B([O-])O)[nH]c(=O)[nH]1", "electron_affinity_ev": 4.440}
{"radical": "[O]C(=O)Cc1cc(=O)[nH]c(=O)[nH]1", "anion": "O=C([O-])Cc1cc(=O)[nH]c(=O)[nH]1", "electron_affinity_ev": 4.676}